**Enthalpies of isomers, computed (isolated molecules, 298.15 K, from a machine-learned potential, ±0.03 eV)**

C6H9NO3S

isomer,relative enthalpy (eV)
CC(=O)O[C@@H](C#N)C[S@](C)=O,0.000
C=C(CO/C=C\SC)[N+](=O)[O-],3.504

C12H11N7O3

isomer,relative enthalpy (eV)
CCOc1c(NC(=O)c2nnc(N)o2)ccc2nncnc12,0.000
OCCc1nccc(Nc2conn2)c1/N=C/c1conn1,2.798
C=Cc1c([C@@H](C)c2cnon2)c([N+](=O)[O-])c(N)c2nn[nH]c12,4.467